Computed bond lengths and angles of O[C@H]([C@H]1CC[C@H]2CCCC[C@@H]2C1)[C@H]1CCCN1 (isolated molecules, atoms numbered as in the SMILES, hydrogens last)

bond: length (Å)
- O1-C2: 1.412
- C2-C3: 1.527
- C3-C4: 1.525
- C4-C5: 1.531
- C5-C6: 1.542
- C6-C7: 1.527
- C7-C8: 1.523
- C8-C9: 1.524
- C9-C10: 1.523
- C10-C11: 1.526
- C11-C12: 1.531
- C2-C13: 1.546
- C13-C14: 1.534
- C14-C15: 1.527
- C15-C16: 1.519
- C16-N17: 1.470
- C12-C3: 1.541
- N17-C13: 1.484
- C11-C6: 1.529
- O1-H18: 0.970
- C2-H19: 1.101
- C3-H20: 1.095
- C4-H21: 1.092
- C4-H22: 1.093
- C5-H23: 1.093
- C5-H24: 1.092
- C6-H25: 1.098
- C7-H26: 1.096
- C7-H27: 1.093
- C8-H28: 1.091
- C8-H29: 1.094
- C9-H30: 1.094
- C9-H31: 1.091
- C10-H32: 1.096
- C10-H33: 1.093
- C11-H34: 1.098
- C12-H35: 1.092
- C12-H36: 1.091
- C13-H37: 1.091
- C14-H38: 1.091
- C14-H39: 1.087
- C15-H40: 1.091
- C15-H41: 1.088
- C16-H42: 1.095
- C16-H43: 1.089
- N17-H44: 1.008

angle: value (degrees)
- O1-C2-C3: 107.2
- O1-C2-C13: 110.3
- C3-C2-C13: 114.3
- C2-C3-C4: 113.6
- C2-C3-C12: 112.1
- C4-C3-C12: 110.6
- C3-C4-C5: 110.5
- C4-C5-C6: 113.3
- C5-C6-C7: 110.8
- C5-C6-C11: 111.0
- C7-C6-C11: 111.5
- C6-C7-C8: 112.6
- C7-C8-C9: 110.4
- C8-C9-C10: 110.4